Calculated positions (Å), relaxed molecules. Atoms in the order of the SMILES, hydrogens last

COC(=O)[C@@H]1C(=O)OC[C@H]1Br

{"atoms": ["C", "O", "C", "O", "C", "C", "O", "O", "C", "C", "Br", "H", "H", "H", "H", "H", "H", "H"],
 "positions": [[-2.38, 0.014, 2.224], [-1.077, -0.281, 1.698], [-0.92, 0.021, 0.413], [-1.784, 0.449, -0.307], [0.501, -0.219, -0.034], [1.329, 1.065, 0.091], [1.282, 1.881, 0.956], [2.165, 1.155, -0.972], [2.031, 0.004, -1.82], [0.644, -0.535, -1.505], [0.48, -2.41, -1.93], [-2.346, -0.285, 3.263], [-3.136, -0.547, 1.681], [-2.581, 1.078, 2.132], [0.971, -0.975, 0.594], [2.147, 0.326, -2.849], [2.805, -0.719, -1.565], [-0.129, -0.022, -2.071]]}

Angles: C1–O2–C3 114°, O2–C3–O4 125°, O2–C3–C5 111°, O4–C3–C5 124°, C3–C5–C6 111°, C3–C5–C10 114°, C6–C5–C10 102°, C5–C6–O7 128°, C5–C6–O8 109°, O7–C6–O8 123°, C6–O8–C9 111°, O8–C9–C10 104°, C5–C10–C9 102°, C5–C10–Br11 114°, C9–C10–Br11 112°

c1ccc(Oc2ncccn2)cc1

{"atoms": ["C", "C", "C", "C", "O", "C", "N", "C", "C", "C", "N", "C", "C", "H", "H", "H", "H", "H", "H", "H", "H"],
 "positions": [[-1.946, 2.82, 0.79], [-0.581, 2.721, 1.048], [0.197, 1.8, 0.36], [-0.408, 0.98, -0.58], [0.362, 0.118, -1.354], [0.855, -0.996, -0.782], [1.652, -1.689, -1.592], [2.148, -2.808, -1.073], [1.865, -3.23, 0.221], [1.023, -2.414, 0.956], [0.505, -1.285, 0.464], [-1.762, 1.065, -0.852], [-2.532, 1.994, -0.16], [-2.546, 3.542, 1.324], [-0.12, 3.367, 1.782], [1.259, 1.713, 0.542], [2.796, -3.385, -1.721], [2.276, -4.139, 0.626], [0.744, -2.661, 1.972], [-2.194, 0.416, -1.6], [-3.59, 2.072, -0.369]]}

Angles: C2–C1–C13 120°, C1–C2–C3 120°, C2–C3–C4 119°, C3–C4–O5 120°, C3–C4–C12 122°, O5–C4–C12 118°, C4–O5–C6 119°, O5–C6–N7 113°, O5–C6–N11 119°, N7–C6–N11 128°, C6–N7–C8 115°, N7–C8–C9 123°, C8–C9–C10 116°, C9–C10–N11 123°, C6–N11–C10 115°, C4–C12–C13 119°, C1–C13–C12 120°

CC(C)(C)[C@@H](NC(N)=O)C(=O)O

{"atoms": ["C", "C", "C", "C", "C", "N", "C", "N", "O", "C", "O", "O", "H", "H", "H", "H", "H", "H", "H", "H", "H", "H", "H", "H", "H", "H"],
 "positions": [[-1.711, -1.043, 0.058], [-0.746, -0.173, -0.745], [-1.253, 1.268, -0.766], [-0.662, -0.682, -2.182], [0.661, -0.164, -0.086], [0.637, 0.378, 1.257], [1.221, 1.598, 1.499], [1.391, 1.88, 2.839], [1.569, 2.362, 0.62], [1.268, -1.548, 0.008], [1.238, -2.236, 0.999], [1.851, -1.946, -1.132], [-1.396, -2.087, 0.078], [-2.702, -0.999, -0.391], [-1.791, -0.69, 1.086], [-2.231, 1.301, -1.248], [-0.571, 1.916, -1.316], [-1.356, 1.667, 0.242], [-1.635, -0.564, -2.66], [-0.39, -1.735, -2.232], [0.069, -0.115, -2.758], [1.313, 0.466, -0.692], [0.69, -0.316, 1.987], [0.763, 1.446, 3.492], [1.584, 2.85, 3.018], [2.188, -2.836, -0.97]]}

Angles: C1–C2–C3 110°, C1–C2–C4 110°, C1–C2–C5 111°, C3–C2–C4 109°, C3–C2–C5 108°, C4–C2–C5 111°, C2–C5–N6 112°, C2–C5–C10 113°, N6–C5–C10 107°, C5–N6–C7 119°, N6–C7–N8 114°, N6–C7–O9 124°, N8–C7–O9 123°, C5–C10–O11 124°, C5–C10–O12 113°, O11–C10–O12 123°

CO[C@@H]1COC(=O)[C@@H]1C(=O)O

{"atoms": ["C", "O", "C", "C", "O", "C", "O", "C", "C", "O", "O", "H", "H", "H", "H", "H", "H", "H", "H"],
 "positions": [[0.053, 0.929, -2.332], [0.365, 0.668, -0.979], [-0.502, -0.265, -0.388], [-1.704, 0.437, 0.24], [-1.213, 0.966, 1.491], [-0.096, 0.323, 1.851], [0.546, 0.611, 2.826], [0.189, -0.784, 0.858], [1.638, -1.202, 0.658], [1.96, -1.861, -0.29], [2.493, -0.845, 1.613], [0.149, 0.019, -2.929], [-0.959, 1.329, -2.444], [0.765, 1.669, -2.683], [-0.781, -1.053, -1.09], [-2.523, -0.251, 0.449], [-2.06, 1.276, -0.349], [-0.345, -1.668, 1.222], [2.029, -0.299, 2.277]]}

Angles: C1–O2–C3 113°, O2–C3–C4 111°, O2–C3–C8 107°, C4–C3–C8 100°, C3–C4–O5 105°, C4–O5–C6 110°, O5–C6–O7 123°, O5–C6–C8 109°, O7–C6–C8 127°, C3–C8–C6 102°, C3–C8–C9 115°, C6–C8–C9 118°, C8–C9–O10 121°, C8–C9–O11 116°, O10–C9–O11 123°

CC#CC[C@@H](O)[C@@H](O)[C@H]1CO1

{"atoms": ["C", "C", "C", "C", "C", "O", "C", "O", "C", "C", "O", "H", "H", "H", "H", "H", "H", "H", "H", "H", "H", "H", "H"],
 "positions": [[2.364, 1.861, -2.614], [1.189, 1.127, -2.153], [0.212, 0.52, -1.787], [-0.966, -0.193, -1.295], [-1.435, 0.322, 0.065], [-2.569, -0.408, 0.511], [-0.352, 0.284, 1.149], [-0.934, 0.626, 2.388], [0.327, -1.067, 1.182], [0.424, -1.857, 2.402], [-0.549, -2.194, 1.398], [2.733, 1.444, -3.55], [3.166, 1.808, -1.882], [2.124, 2.909, -2.779], [-0.751, -1.261, -1.218], [-1.793, -0.086, -1.997], [-1.773, 1.354, -0.036], [-2.261, -1.293, 0.743], [0.409, 1.031, 0.922], [-1.852, 0.336, 2.339], [1.058, -1.235, 0.399], [1.222, -2.58, 2.5], [0.009, -1.448, 3.311]]}

Angles: C1–C2–C3 179°, C2–C3–C4 178°, C3–C4–C5 112°, C4–C5–O6 111°, C4–C5–C7 114°, O6–C5–C7 109°, C5–C7–O8 109°, C5–C7–C9 111°, O8–C7–C9 112°, C7–C9–C10 122°, C7–C9–O11 115°, C10–C9–O11 59°, C9–C10–O11 60°, C9–O11–C10 61°

CN(C)c1ccc([SiH3])s1

{"atoms": ["C", "N", "C", "C", "C", "C", "C", "Si", "S", "H", "H", "H", "H", "H", "H", "H", "H", "H", "H", "H"],
 "positions": [[-0.066, -2.442, 1.444], [-0.785, -1.583, 0.525], [-2.17, -1.342, 0.882], [-0.069, -0.498, 0.057], [1.293, -0.3, 0.071], [1.666, 0.907, -0.575], [0.617, 1.643, -1.067], [0.707, 3.272, -1.923], [-0.869, 0.828, -0.723], [-0.698, -3.29, 1.695], [0.215, -1.92, 2.368], [0.837, -2.819, 0.97], [-2.271, -0.677, 1.748], [-2.697, -0.896, 0.04], [-2.644, -2.293, 1.109], [1.996, -0.984, 0.516], [2.693, 1.23, -0.669], [-0.015, 4.32, -1.172], [0.125, 3.213, -3.279], [2.136, 3.63, -2.015]]}

Angles: C1–N2–C3 115°, C1–N2–C4 115°, C3–N2–C4 117°, N2–C4–C5 128°, N2–C4–S9 121°, C5–C4–S9 111°, C4–C5–C6 112°, C5–C6–C7 115°, C6–C7–Si8 127°, C6–C7–S9 109°, Si8–C7–S9 123°, C4–S9–C7 93°

N#CC[C@H]1CC[C@H](c2ccc(N)cc2)CC1

{"atoms": ["N", "C", "C", "C", "C", "C", "C", "C", "C", "C", "C", "N", "C", "C", "C", "C", "H", "H", "H", "H", "H", "H", "H", "H", "H", "H", "H", "H", "H", "H", "H", "H", "H", "H"],
 "positions": [[-0.55, 5.297, -2.768], [0.282, 4.578, -2.413], [1.307, 3.648, -1.937], [0.728, 2.55, -1.041], [-0.292, 1.695, -1.785], [-0.838, 0.584, -0.896], [0.284, -0.298, -0.341], [-0.238, -1.415, 0.525], [0.009, -2.748, 0.205], [-0.462, -3.788, 0.998], [-1.204, -3.519, 2.147], [-1.629, -4.556, 2.984], [-1.456, -2.187, 2.479], [-0.98, -1.157, 1.68], [1.312, 0.566, 0.396], [1.853, 1.678, -0.494], [1.794, 3.2, -2.805], [2.063, 4.221, -1.398], [0.223, 3.034, -0.198], [-1.107, 2.32, -2.154], [0.195, 1.253, -2.661], [-1.548, -0.031, -1.45], [-1.391, 1.028, -0.062], [0.794, -0.757, -1.196], [0.579, -2.981, -0.684], [-0.25, -4.814, 0.726], [-2.446, -4.333, 3.53], [-1.74, -5.439, 2.516], [-2.025, -1.959, 3.372], [-1.196, -0.136, 1.966], [0.838, 1.005, 1.279], [2.127, -0.064, 0.757], [2.568, 2.291, 0.06], [2.397, 1.237, -1.336]]}

Angles: N1–C2–C3 178°, C2–C3–C4 112°, C3–C4–C5 112°, C3–C4–C16 110°, C5–C4–C16 110°, C4–C5–C6 111°, C5–C6–C7 112°, C6–C7–C8 112°, C6–C7–C15 110°, C8–C7–C15 112°, C7–C8–C9 121°, C7–C8–C14 121°, C9–C8–C14 117°, C8–C9–C10 122°, C9–C10–C11 120°, C10–C11–N12 121°, C10–C11–C13 118°, N12–C11–C13 121°, C11–C13–C14 121°, C8–C14–C13 121°, C7–C15–C16 112°, C4–C16–C15 111°

C=C[C@@H](OC/C=C\SC)[S@@](C)=O

{"atoms": ["C", "C", "C", "O", "C", "C", "C", "S", "C", "S", "C", "O", "H", "H", "H", "H", "H", "H", "H", "H", "H", "H", "H", "H", "H", "H"],
 "positions": [[-1.223, 1.601, 2.499], [-1.547, 0.838, 1.456], [-0.582, -0.029, 0.732], [0.676, -0.054, 1.341], [1.742, -0.272, 0.409], [1.935, 0.921, -0.469], [1.81, 0.915, -1.801], [1.502, -0.513, -2.763], [0.697, 0.258, -4.179], [-1.22, -1.77, 0.609], [-1.431, -2.048, 2.367], [-2.575, -1.669, 0.005], [-1.969, 2.212, 2.986], [-0.211, 1.63, 2.874], [-2.561, 0.798, 1.078], [-0.522, 0.269, -0.32], [1.542, -1.168, -0.183], [2.621, -0.455, 1.024], [2.165, 1.856, 0.026], [1.946, 1.83, -2.366], [1.342, 1.018, -4.615], [0.531, -0.529, -4.909], [-0.258, 0.691, -3.894], [-1.718, -3.09, 2.487], [-0.482, -1.853, 2.863], [-2.21, -1.39, 2.741]]}

Angles: C1–C2–C3 124°, C2–C3–O4 112°, C2–C3–S10 111°, O4–C3–S10 109°, C3–O4–C5 113°, O4–C5–C6 111°, C5–C6–C7 125°, C6–C7–S8 125°, C7–S8–C9 99°, C3–S10–C11 97°, C3–S10–O12 106°, C11–S10–O12 108°